## Enthalpies of isomers of C6H9NO5S (computed, isolated molecules, 298.15 K, ±0.2 kcal/mol)

isomer	enthalpy above the lowest of these (kcal/mol)
O=[N+]([O-])[C@@]1(O)CSC[C@@H]2[C@@H](O)[C@]21O	2.7
O=[N+]([O-])[C@@]1(O)CSC[C@H]2[C@H](O)[C@@]21O	1.4
O=[N+]([O-])[C@@]1(O)CSC[C@@H]2[C@H](O)[C@]21O	0.8
O=[N+]([O-])[C@@]1(O)CSC[C@H]2[C@@H](O)[C@@]21O	0.0